Relaxed molecules, computed positions (Å). Atoms in the order of the SMILES, hydrogens last

{"atoms": ["C", "O", "C", "C", "C", "O", "C", "O", "C", "C", "C", "C", "N", "O", "O", "C", "C", "H", "H", "H", "H", "H", "H", "H", "H", "H", "H", "H", "H", "H"],
 "positions": [[4.531, 1.446, -0.128], [3.134, 1.234, -0.057], [2.448, 1.837, -1.143], [0.978, 1.477, -1.029], [0.842, -0.031, -1.073], [0.929, -0.644, -2.111], [0.614, -0.773, 0.249], [1.136, -0.086, 1.356], [-0.877, -0.955, 0.429], [-1.584, -1.759, -0.469], [-2.953, -1.922, -0.339], [-3.601, -1.272, 0.702], [-5.051, -1.44, 0.849], [-5.597, -0.87, 1.783], [-5.627, -2.137, 0.026], [-2.926, -0.472, 1.608], [-1.552, -0.313, 1.463], [4.942, 1.007, -1.039], [4.977, 0.969, 0.739], [4.76, 2.515, -0.111], [2.849, 1.454, -2.087], [2.588, 2.921, -1.115], [0.449, 1.884, -1.889], [0.559, 1.884, -0.11], [1.077, -1.756, 0.127], [1.998, 0.272, 1.103], [-1.056, -2.248, -1.277], [-3.521, -2.535, -1.021], [-3.471, 0.011, 2.404], [-0.996, 0.299, 2.156]]}

Bonds of each atom but hydrogen, with their lengths:
C1: O2 1.415, H18 1.092, H19 1.085, H20 1.093
O2: C1 1.415, C3 1.419
C3: O2 1.419, C4 1.518, H21 1.095, H22 1.093
C4: C3 1.518, C5 1.515, H23 1.089, H24 1.089
C5: C4 1.515, O6 1.209, C7 1.533
O6: C5 1.209
C7: C5 1.533, O8 1.404, C9 1.513, H25 1.093
O8: C7 1.404, H26 0.967
C9: C7 1.513, C10 1.397, C17 1.392
C10: C9 1.397, C11 1.385, H27 1.082
C11: C10 1.385, C12 1.388, H28 1.079
C12: C11 1.388, N13 1.467, C16 1.384
N13: C12 1.467, O14 1.223, O15 1.223
O14: N13 1.223
O15: N13 1.223
C16: C12 1.384, C17 1.391, H29 1.079
C17: C9 1.392, C16 1.391, H30 1.079

Double bonds: C5=O6, N13=O14
Aromatic bonds: C9:C10, C9:C17, C10:C11, C11:C12, C12:C16, C16:C17

SMILES: COCCC(=O)[C@@H](O)c1ccc([N+](=O)[O-])cc1


{"atoms": ["C", "C", "O", "N", "C", "C", "C", "Br", "H", "H", "H", "H", "H", "H", "H", "H"],
 "positions": [[1.544, -1.523, 1.656], [1.432, -1.026, 0.239], [2.248, -1.278, -0.622], [0.331, -0.233, -0.007], [0.171, 0.449, -1.204], [-0.927, 1.152, -1.509], [-2.131, 1.184, -0.646], [-1.862, 2.238, 1.01], [2.134, -0.81, 2.23], [2.065, -2.475, 1.651], [0.573, -1.633, 2.134], [-0.266, 0.01, 0.766], [1.02, 0.373, -1.866], [-0.938, 1.719, -2.426], [-2.41, 0.201, -0.279], [-2.98, 1.65, -1.129]]}

Bonds of each atom but hydrogen, with their lengths:
C1: C2 1.506, H9 1.089, H10 1.085, H11 1.088
C2: C1 1.506, O3 1.213, N4 1.379
O3: C2 1.213
N4: C2 1.379, C5 1.387, H12 1.006
C5: N4 1.387, C6 1.339, H13 1.079
C6: C5 1.339, C7 1.482, H14 1.078
C7: C6 1.482, Br8 1.981, H15 1.086, H16 1.082
Br8: C7 1.981

Double bonds: C2=O3, C5=C6

SMILES: CC(=O)N/C=C\CBr


{"atoms": ["C", "O", "C", "C", "C", "Si", "C", "C", "C", "H", "H", "H", "H", "H", "H", "H", "H", "H", "H", "H", "H", "H", "H", "H", "H", "H", "H"],
 "positions": [[0.571, 3.487, -2.974], [0.935, 2.634, -1.917], [-0.07, 1.68, -1.654], [0.371, 0.792, -0.512], [-0.675, -0.274, -0.185], [-0.214, -1.422, 1.225], [0.037, -0.432, 2.791], [1.369, -2.327, 0.808], [-1.597, -2.654, 1.469], [1.385, 4.192, -3.123], [-0.343, 4.04, -2.738], [0.409, 2.925, -3.899], [-1.01, 2.187, -1.398], [-0.258, 1.075, -2.552], [0.564, 1.423, 0.359], [1.321, 0.328, -0.783], [-1.629, 0.206, 0.062], [-0.869, -0.885, -1.072], [0.282, -1.086, 3.63], [-0.863, 0.125, 3.057], [0.853, 0.284, 2.682], [1.634, -3.03, 1.599], [2.202, -1.635, 0.688], [1.268, -2.894, -0.12], [-1.773, -3.233, 0.561], [-1.365, -3.357, 2.27], [-2.531, -2.152, 1.729]]}

Bonds of each atom but hydrogen, with their lengths:
C1: O2 1.406, H10 1.087, H11 1.094, H12 1.094
O2: C1 1.406, C3 1.410
C3: O2 1.410, C4 1.512, H13 1.098, H14 1.099
C4: C3 1.512, C5 1.529, H15 1.093, H16 1.091
C5: C4 1.529, Si6 1.876, H17 1.096, H18 1.094
Si6: C5 1.876, C7 1.870, C8 1.871, C9 1.868
C7: Si6 1.870, H19 1.092, H20 1.091, H21 1.091
C8: Si6 1.871, H22 1.091, H23 1.090, H24 1.092
C9: Si6 1.868, H25 1.091, H26 1.091, H27 1.092

SMILES: COCCC[Si](C)(C)C


{"atoms": ["C", "C", "C", "C", "C", "C", "C", "F", "F", "F", "H", "H", "H", "H", "H", "H", "H", "H", "H", "H", "H"],
 "positions": [[2.622, -0.695, -0.262], [1.343, -0.659, 0.565], [0.18, -0.103, -0.225], [0.192, 1.387, -0.638], [-1.328, 1.438, -0.363], [-1.156, 0.174, 0.502], [-2.217, -0.88, 0.444], [-1.843, -1.988, 1.103], [-2.498, -1.252, -0.813], [-3.366, -0.462, 0.992], [2.493, -1.324, -1.143], [3.456, -1.09, 0.314], [2.892, 0.305, -0.602], [1.494, -0.042, 1.455], [1.095, -1.664, 0.916], [-0.015, -0.723, -1.104], [0.748, 1.982, 0.088], [0.533, 1.635, -1.64], [-1.735, 2.321, 0.121], [-1.901, 1.217, -1.261], [-0.988, 0.419, 1.55]]}

Bonds of each atom but hydrogen, with their lengths:
C1: C2 1.524, H11 1.090, H12 1.088, H13 1.090
C2: C1 1.524, C3 1.512, H14 1.093, H15 1.093
C3: C2 1.512, C4 1.546, C6 1.546, H16 1.093
C4: C3 1.546, C5 1.546, H17 1.091, H18 1.087
C5: C4 1.546, C6 1.541, H19 1.086, H20 1.088
C6: C3 1.546, C5 1.541, C7 1.497, H21 1.089
C7: C6 1.497, F8 1.342, F9 1.341, F10 1.340
F8: C7 1.342
F9: C7 1.341
F10: C7 1.340

SMILES: CC[C@@H]1CC[C@H]1C(F)(F)F


{"atoms": ["C", "C", "S", "C", "C", "S", "S", "C", "C", "C", "O", "C", "H", "H", "H", "H", "H", "H", "H", "H", "H", "H"],
 "positions": [[0.134, -0.727, 2.511], [-1.156, -0.292, 2.628], [-2.106, -0.777, 1.29], [-0.778, -1.574, 0.547], [-0.919, -2.201, -0.795], [-0.221, -1.195, -2.158], [-1.389, 0.465, -2.148], [-0.553, 1.601, -1.003], [0.816, 1.986, -1.47], [1.998, 1.33, -0.92], [1.625, 2.646, -0.493], [0.349, -1.464, 1.317], [0.896, -0.531, 3.249], [-1.596, 0.277, 3.429], [-0.351, -3.132, -0.848], [-1.958, -2.419, -1.031], [-0.513, 1.176, -0.001], [-1.211, 2.473, -0.983], [0.875, 2.415, -2.464], [2.905, 1.28, -1.506], [1.858, 0.555, -0.177], [1.299, -1.893, 1.03]]}

Bonds of each atom but hydrogen, with their lengths:
C1: C2 1.366, C12 1.420, H13 1.079
C2: C1 1.366, S3 1.711, H14 1.077
S3: C2 1.711, C4 1.718
C4: S3 1.718, C5 1.488, C12 1.369
C5: C4 1.488, S6 1.832, H15 1.092, H16 1.088
S6: C5 1.832, S7 2.030
S7: S6 2.030, C8 1.817
C8: S7 1.817, C9 1.497, H17 1.089, H18 1.093
C9: C8 1.497, C10 1.459, O11 1.430, H19 1.084
C10: C9 1.459, O11 1.433, H20 1.081, H21 1.083
O11: C9 1.430, C10 1.433
C12: C1 1.420, C4 1.369, H22 1.081

Aromatic bonds: C1:C2, C1:C12, C2:S3, S3:C4, C4:C12

SMILES: c1csc(CSSC[C@@H]2CO2)c1


{"atoms": ["F", "C", "C", "C", "C", "C", "C", "C", "C", "C", "C", "C", "S", "C", "C", "H", "H", "H", "H", "H", "H", "H", "H", "H", "H", "H", "H", "H"],
 "positions": [[-3.351, 1.65, -3.19], [-2.344, 1.586, -2.3], [-1.142, 2.195, -2.609], [-0.108, 2.124, -1.683], [-0.266, 1.456, -0.468], [0.877, 1.36, 0.509], [2.021, 0.481, -0.001], [1.596, -0.959, -0.296], [1.045, -1.677, 0.897], [-0.179, -2.272, 1.034], [-0.38, -2.858, 2.316], [0.698, -2.695, 3.135], [1.956, -1.833, 2.352], [-1.496, 0.859, -0.196], [-2.546, 0.918, -1.108], [-1.029, 2.713, -3.55], [0.836, 2.602, -1.91], [0.509, 0.961, 1.455], [1.267, 2.359, 0.714], [2.823, 0.479, 0.74], [2.436, 0.914, -0.914], [0.827, -0.965, -1.07], [2.453, -1.506, -0.694], [-0.908, -2.284, 0.238], [-1.28, -3.373, 2.613], [0.822, -3.031, 4.151], [-1.635, 0.336, 0.741], [-3.503, 0.461, -0.904]]}

Bonds of each atom but hydrogen, with their lengths:
F1: C2 1.345
C2: F1 1.345, C3 1.382, C15 1.381
C3: C2 1.382, C4 1.390, H16 1.080
C4: C3 1.390, C5 1.395, H17 1.082
C5: C4 1.395, C6 1.507, C14 1.394
C6: C5 1.507, C7 1.530, H18 1.091, H19 1.092
C7: C6 1.530, C8 1.530, H20 1.092, H21 1.092
C8: C7 1.530, C9 1.497, H22 1.091, H23 1.092
C9: C8 1.497, C10 1.368, S13 1.724
C10: C9 1.368, C11 1.424, H24 1.079
C11: C10 1.424, C12 1.364, H25 1.079
C12: C11 1.364, S13 1.714, H26 1.077
S13: C9 1.724, C12 1.714
C14: C5 1.394, C15 1.392, H27 1.082
C15: C2 1.381, C14 1.392, H28 1.080

Aromatic bonds: C2:C3, C2:C15, C3:C4, C4:C5, C5:C14, C9:C10, C9:S13, C10:C11, C11:C12, C12:S13, C14:C15

SMILES: Fc1ccc(CCCc2cccs2)cc1


{"atoms": ["C", "C", "O", "N", "C", "Br", "H", "H", "H", "H", "H", "H"],
 "positions": [[1.444, -1.223, -0.29], [0.74, 0.063, 0.051], [1.308, 1.124, 0.188], [-0.62, -0.064, 0.251], [-1.427, 1.08, 0.417], [-2.069, 1.824, -1.3], [1.455, -1.881, 0.578], [0.94, -1.744, -1.104], [2.465, -0.997, -0.579], [-1.063, -0.913, -0.052], [-2.328, 0.857, 0.971], [-0.846, 1.873, 0.868]]}

Bonds of each atom but hydrogen, with their lengths:
C1: C2 1.505, H7 1.089, H8 1.090, H9 1.085
C2: C1 1.505, O3 1.211, N4 1.380
O3: C2 1.211
N4: C2 1.380, C5 1.410, H10 1.004
C5: N4 1.410, Br6 1.978, H11 1.081, H12 1.082
Br6: C5 1.978

Double bond: C2=O3

SMILES: CC(=O)NCBr


{"atoms": ["C", "C", "C", "O", "O", "C", "Cl", "H", "H", "H", "H", "H", "H", "H"],
 "positions": [[-0.391, -1.72, 1.152], [0.333, -1.104, 0.221], [0.284, 0.383, -0.02], [-0.277, 1.091, 1.051], [1.605, 0.781, -0.259], [-0.614, 0.651, -1.224], [-0.485, 2.345, -1.765], [-1.053, -1.163, 1.8], [-0.332, -2.789, 1.281], [0.994, -1.655, -0.435], [0.33, 0.997, 1.791], [1.57, 1.694, -0.573], [-1.649, 0.465, -0.96], [-0.313, 0.026, -2.057]]}

Bonds of each atom but hydrogen, with their lengths:
C1: C2 1.331, H8 1.081, H9 1.078
C2: C1 1.331, C3 1.507, H10 1.082
C3: C2 1.507, O4 1.401, O5 1.400, C6 1.526
O4: C3 1.401, H11 0.962
O5: C3 1.400, H12 0.966
C6: C3 1.526, Cl7 1.783, H13 1.084, H14 1.084
Cl7: C6 1.783

Double bond: C1=C2

SMILES: C=CC(O)(O)CCl